Bond lengths and angles (computed, gas phase, atoms numbered as in the SMILES, hydrogens last)

C=C[C@@H](O/C=C\CC#N)C(N)=O:

bond,length (Å)
C1=C2,1.330
C2-C3,1.500
C3-O4,1.431
O4-C5,1.357
C5=C6,1.332
C6-C7,1.508
C7-C8,1.466
C8#N9,1.156
C3-C10,1.527
C10-N11,1.345
C10=O12,1.218

angle,value (degrees)
C1-C2-C3,125.1
C2-C3-O4,106.5
C2-C3-C10,112.2
O4-C3-C10,112.4
C3-O4-C5,115.1
O4-C5-C6,120.3
C5-C6-C7,121.5
C6-C7-C8,111.1
C7-C8-N9,177.3
C3-C10-N11,115.7
C3-C10-O12,119.8
N11-C10-O12,124.6

N#Cc1cccnc1 (3-cyanopyridine):

bond,length (Å)
N1#C2,1.158
C2-C3,1.433
C3:C4,1.394
C4:C5,1.385
C5:C6,1.391
C6:N7,1.336
N7:C8,1.330
C8:C3,1.397

angle,value (degrees)
N1-C2-C3,179.7
C2-C3-C4,121.1
C2-C3-C8,119.9
C4-C3-C8,119.0
C3-C4-C5,118.0
C4-C5-C6,118.7
C5-C6-N7,123.8
C6-N7-C8,117.3
N7-C8-C3,123.2

O=C(Oc1nnc[nH]1)N1CCCSC1:

bond,length (Å)
O1=C2,1.212
C2-O3,1.366
O3-C4,1.355
C4:N5,1.298
N5:N6,1.388
N6:C7,1.303
C7:N8,1.365
C2-N9,1.350
N9-C10,1.461
C10-C11,1.524
C11-C12,1.523
C12-S13,1.812
S13-C14,1.810
N8:C4,1.354
C14-N9,1.445

angle,value (degrees)
O1-C2-O3,124.0
O1-C2-N9,125.5
O3-C2-N9,110.5
C2-O3-C4,120.6
O3-C4-N5,121.1
O3-C4-N8,126.4
N5-C4-N8,112.5
C4-N5-N6,105.9
N5-N6-C7,107.4
N6-C7-N8,110.8
C7-N8-C4,103.4
C2-N9-C10,123.9
C2-N9-C14,117.2
C10-N9-C14,115.1

C[C@@H](CB(O)O)n1cnnc1OCc1ccnnc1:

bond,length (Å)
C1-C2,1.521
C2-C3,1.523
C3-B4,1.579
B4-O5,1.360
B4-O6,1.365
C2-N7,1.464
N7:C8,1.370
C8:N9,1.303
N9:N10,1.391
N10:C11,1.302
C11-O12,1.338
O12-C13,1.440
C13-C14,1.500
C14:C15,1.379
C15:C16,1.392
C16:N17,1.331
N17:N18,1.333
N18:C19,1.331
C11:N7,1.356
C19:C14,1.397

angle,value (degrees)
C1-C2-C3,112.5
C1-C2-N7,109.9
C3-C2-N7,110.7
C2-C3-B4,113.9
C3-B4-O5,119.0
C3-B4-O6,123.2
O5-B4-O6,117.8
C2-N7-C8,130.2
C2-N7-C11,126.7
C8-N7-C11,102.9
N7-C8-N9,111.4
C8-N9-N10,107.1
N9-N10-C11,106.0
N10-C11-O12,127.8

NN[C@@]1(C(O)(F)F)C[C@@H](O)S[C@@H]1/C=N\O:

bond,length (Å)
N1-N2,1.422
N2-C3,1.471
C3-C4,1.534
C4-O5,1.350
C4-F6,1.369
C4-F7,1.358
C3-C8,1.522
C8-C9,1.525
C9-O10,1.405
C9-S11,1.824
S11-C12,1.834
C12-C13,1.497
C13=N14,1.276
N14-O15,1.403
C12-C3,1.550

angle,value (degrees)
N1-N2-C3,119.0
N2-C3-C4,111.7
N2-C3-C8,109.8
N2-C3-C12,105.0
C4-C3-C8,112.1
C4-C3-C12,111.2
C8-C3-C12,106.8
C3-C4-O5,109.9
C3-C4-F6,110.4
C3-C4-F7,111.9
O5-C4-F6,110.0
O5-C4-F7,110.8
F6-C4-F7,103.6
C3-C8-C9,106.5

NN[C@@]1(C(O)(F)F)C[C@@H](O)S[C@H]1/C=N/O:

bond,length (Å)
N1-N2,1.433
N2-C3,1.463
C3-C4,1.538
C4-O5,1.344
C4-F6,1.363
C4-F7,1.357
C3-C8,1.537
C8-C9,1.512
C9-O10,1.425
C9-S11,1.819
S11-C12,1.835
C12-C13,1.497
C13=N14,1.272
N14-O15,1.400
C12-C3,1.539

angle,value (degrees)
N1-N2-C3,111.2
N2-C3-C4,108.1
N2-C3-C8,115.1
N2-C3-C12,107.1
C4-C3-C8,109.2
C4-C3-C12,112.6
C8-C3-C12,104.8
C3-C4-O5,113.7
C3-C4-F6,109.9
C3-C4-F7,109.5
O5-C4-F6,110.5
O5-C4-F7,108.2
F6-C4-F7,104.6
C3-C8-C9,107.2